**Computed reaction enthalpies from bond strengths (isolated molecules, 298.15 K, bond dissociation enthalpies in kcal/mol, ±0.5 kcal/mol)**

O=Cc1cscc1O + hydrogen sulfide (S) -> Oc1cscc1S + formaldehyde (C=O)
Broken: C-C in O=Cc1cscc1O 107.6, S-H in hydrogen sulfide (S) 90.9
Formed: C-S in Oc1cscc1S 93.3, C-H in formaldehyde (C=O) 88.1
ΔH = 198.5 - 181.4 = 17.1 kcal/mol